Enthalpies of isomers, computed (gas phase, 298.15 K)

**C14H18BrN5O (±4 kJ/mol)**

isomer: enthalpy above the lowest of these (kJ/mol)
Cc1nc(CBr)c(C(C)(C)CC(=O)Nc2cnccn2)[nH]1: 0
C[C@H](c1nccc2ncnnc12)[C@H]1CCC[C@H](OCBr)N1: 205

**C13H12O2 (±3 kJ/mol)**

CC(=O)Cc1ccc(-c2ccco2)cc1: 0
CC(=O)c1cocc1Cc1ccccc1: 8
OCc1ccc(Oc2ccccc2)cc1: 9
COc1ccc(Oc2ccccc2)cc1: 38

**C7H10N2 (±0.8 kJ/mol)**

N#C/C=C(\CN)C1CC1: 0
N#C/C=C(/CN)C1CC1: 1

**C14H10F3N5O (±4 kJ/mol)**

FC(F)(F)Oc1cccc(NCc2cncc3ncnnc23)c1: 0
C[C@H](OC(F)(F)c1cncnn1)c1ncc2ccc(F)cc2n1: 7

**C7H12F3NO2 (±1 kJ/mol)**

CCC/C(=N\COC(F)(F)F)OC: 0
CCC/C(=N/COC(F)(F)F)OC: 15

**C12H15NO3S (±1.1 kJ/mol)**

C=C[C@H](OC/C=C/c1ccncc1)S(C)(=O)=O: 0
C=C[C@H](OC/C=C\c1ccncc1)S(C)(=O)=O: 13

**C9H13NO3S (±3 kJ/mol)**

O=S(=O)(Cc1ccccc1)NCCO: 0
Cc1cccc(S(=O)(=O)NCCO)c1: 5
O=S(=O)(CO)NCCc1ccccc1: 9
CN(C)c1ccc(S(C)(=O)=O)cc1O: 36
CN(C)c1cc(O)ccc1S(C)(=O)=O: 48

**C10H11NO4S (±1.1 kJ/mol)**

CS(=O)(=O)[C@H]1C[C@@H]1c1ccc([N+](=O)[O-])cc1: 0
CS(=O)(=O)[C@H]1C[C@H]1c1ccc([N+](=O)[O-])cc1: 9